## Molecules in contact (calculated, isolated molecules, best geometry found, against the relaxed molecules far apart, from a machine-learned potential, ±0.004 eV)

{"pair": "NCC#CS with bromomethane (CBr)", "interaction_energy_ev": -0.187, "closest_contact": "C···H 2.87 Å"}